Geometry (calculated, isolated molecules, Å, at the energy minimum):

N#CNc1cc(SC(C#N)C#N)nnc1C#N, C9H3N7S:

Rotational constants (GHz): 0.800, 0.237, 0.198

20
N#CNc1cc(SC(C#N)C#N)nnc1C#N C9H3N7S
C 0.435 1.746 0.381
H 1.257 3.591 0.844
H -0.550 -2.597 -1.748
N 1.558 0.173 -1.064
H -1.455 1.070 1.161
N -2.895 -4.673 -1.324
C -0.599 0.850 0.536
C 1.506 1.344 -0.445
C 2.603 2.249 -0.629
C -2.047 -3.923 -1.097
C -0.475 -0.359 -0.149
N 0.465 2.983 0.992
C 0.066 -3.521 0.020
N 0.899 -3.952 0.694
N -1.427 3.698 2.457
N 0.562 -0.689 -0.920
C -0.992 -2.948 -0.816
N 3.406 3.083 -0.681
S -1.784 -1.518 0.002
C -0.534 3.394 1.784

N#CNc1ccc(O)cc1/C=N\O, C8H7N3O2:

Rotational constants (GHz): 1.038, 0.664, 0.424

20
N#CNc1ccc(O)cc1/C=N\O C8H7N3O2
C -2.717 -0.689 -1.239
H -0.911 -0.928 -2.071
H -1.095 1.956 2.433
C -0.582 1.295 1.747
N -1.389 -0.830 -1.182
O 1.531 1.607 2.885
H 0.970 -0.766 -3.743
N 1.575 -1.490 -2.135
C -0.651 -0.163 -0.179
C 0.778 1.048 1.895
C 0.721 -0.414 -0.036
H 2.470 -0.010 1.150
C 1.497 -1.354 -0.866
H 0.972 2.169 3.426
H -2.347 0.879 0.608
O 0.753 -0.580 -2.826
C -1.287 0.692 0.717
H 2.169 -2.025 -0.344
C 1.416 0.189 1.015
N -3.873 -0.586 -1.255

N#CNc1cncc2n[nH]c(CN)c12, C8H8N6:

Rotational constants (GHz): 0.950, 0.677, 0.402

22
N#CNc1cncc2n[nH]c(CN)c12 C8H8N6
H -1.811 -1.276 1.799
C -2.271 0.086 0.337
C 2.027 -0.593 -2.162
N 2.892 -0.074 -1.332
H 2.389 -0.987 -3.102
N -1.894 -0.272 1.708
N -1.436 -0.890 -1.800
H -2.424 1.165 0.314
N 2.357 1.841 3.190
C 2.468 0.426 -0.128
N -0.371 -1.118 -2.574
C 0.198 -0.108 -0.601
H -2.607 0.032 2.358
C -1.185 -0.288 -0.615
C 0.646 -0.636 -1.838
C 1.161 0.434 0.286
N 0.731 0.956 1.515
H -2.341 -1.165 -2.142
C 1.604 1.416 2.415
H 3.241 0.829 0.510
H -3.206 -0.379 0.007
H -0.166 0.602 1.856

N#CNc1nc2c(o1)SCC[C@](Cl)(CCO)C2, C10H12ClN3O2S:

Rotational constants (GHz): 0.613, 0.272, 0.206

29
N#CNc1nc2c(o1)SCC[C@](Cl)(CCO)C2 C10H12ClN3O2S
S 1.064 -2.466 -1.627
C 0.313 -0.873 1.236
C 1.453 -0.901 -1.002
H -1.188 -0.735 -1.330
C -0.583 -2.740 -0.855
O -0.351 1.789 2.411
H -2.298 2.284 1.924
H -2.810 0.478 0.512
H 0.619 -1.909 1.378
N 1.506 1.072 0.066
H 0.448 -0.342 2.172
N 3.310 2.467 -4.028
H -0.449 -3.338 0.045
N 2.706 2.247 -1.614
H -2.454 -1.727 -0.636
C -1.394 -1.484 -0.563
H -1.262 1.111 -0.017
H -1.098 -3.356 -1.589
H 0.158 1.964 1.612
O 2.078 0.028 -1.829
H 2.729 3.067 -1.033
C 2.068 1.143 -1.092
C 1.128 -0.276 0.149
C -1.162 -0.842 0.817
C -1.668 1.400 2.061
H -2.062 0.843 2.910
C -1.758 0.566 0.793
C 3.019 2.360 -2.911
Cl -2.062 -1.830 2.041